**Calculated reaction enthalpies from bond strengths (isolated molecules, 298.15 K, bond dissociation enthalpies in kcal/mol, from a machine-learned potential, ±0.6 kcal/mol)**

OC1CCCC1C(F)(F)F + C -> CC1CCCC1O + FC(F)F: ΔH 10.3 kcal/mol
  broken: C-C in OC1CCCC1C(F)(F)F 99.0, C-H in C 104.7
  formed: C-C in CC1CCCC1O 86.8, C-H in FC(F)F 106.6

OC1CCCC1c1ccccc1 + ClCl -> OC1CCCC1Cl + Clc1ccccc1: ΔH -22.5 kcal/mol
  broken: C-C in OC1CCCC1c1ccccc1 100.7, Cl-Cl in ClCl 57.8
  formed: C-Cl in OC1CCCC1Cl 84.1, C-Cl in Clc1ccccc1 96.9